Bond lengths and angles of CC(=O)C[C@@H]1CC[C@@H](c2cccs2)CC1, calculated (isolated molecules, atoms numbered as in the SMILES, hydrogens last)

bond: length (Å)
- C1-C2: 1.508
- C2=O3: 1.211
- C2-C4: 1.515
- C4-C5: 1.520
- C5-C6: 1.527
- C6-C7: 1.524
- C7-C8: 1.532
- C8-C9: 1.498
- C9:C10: 1.368
- C10:C11: 1.423
- C11:C12: 1.364
- C12:S13: 1.714
- C8-C14: 1.531
- C14-C15: 1.524
- C15-C5: 1.527
- S13:C9: 1.725

angle: value (degrees)
- C1-C2-O3: 121.7
- C1-C2-C4: 116.1
- O3-C2-C4: 122.2
- C2-C4-C5: 114.7
- C4-C5-C6: 110.8
- C4-C5-C15: 111.5
- C6-C5-C15: 109.9
- C5-C6-C7: 111.8
- C6-C7-C8: 111.4
- C7-C8-C9: 112.3
- C7-C8-C14: 110.0
- C9-C8-C14: 112.4
- C8-C9-C10: 127.8
- C8-C9-S13: 121.8